Conformers, calculated (gas phase, atoms numbered as in the SMILES, hydrogens last, ±0.4 kJ/mol):

**COCOC(=S)CCO**

conformer: shape | ΔE (kJ/mol)
1: C1-O2-C3-O4 72°; O2-C3-O4-C5 178°; C3-O4-C5-S6 -1°; O4-C5-C7-C8 177°; C5-C7-C8-O9 69° | 0.0
2: C1-O2-C3-O4 71°; O2-C3-O4-C5 178°; C3-O4-C5-S6 1°; O4-C5-C7-C8 -176°; C5-C7-C8-O9 -69° | 0.4
3: C1-O2-C3-O4 -73°; O2-C3-O4-C5 -178°; C3-O4-C5-S6 0°; O4-C5-C7-C8 -57°; C5-C7-C8-O9 75° | 6.3
4: C1-O2-C3-O4 -74°; O2-C3-O4-C5 177°; C3-O4-C5-S6 1°; O4-C5-C7-C8 46°; C5-C7-C8-O9 -77° | 7.8

**COO[C@H]1C[C@H](c2ccccc2)CO1**

1: C1-O2-O3-C4 110°; O2-O3-C4-C5 173°; C5-C6-C7-C8 113° | 0.0
2: C1-O2-O3-C4 111°; O2-O3-C4-C5 175°; C5-C6-C7-C8 120° | 0.2
3: C1-O2-O3-C4 -118°; O2-O3-C4-C5 178°; C5-C6-C7-C8 -61° | 5.8
4: C1-O2-O3-C4 -115°; O2-O3-C4-C5 -53°; C5-C6-C7-C8 26° | 6.2
5: C1-O2-O3-C4 119°; O2-O3-C4-C5 72°; C5-C6-C7-C8 -57° | 9.3

**C1CSCC[C@H]2CSNCC[C@H]2C1**

1: differs in other angles | 0.0
2: differs in other angles | 7.7
3: differs in other angles | 10.9
4: differs in other angles | 13.4
5: differs in other angles | 30.4

**C1CSCC[C@H]2CSNCC[C@@H]2C1**

1: differs in other angles | 0.0
2: differs in other angles | 1.7
3: differs in other angles | 8.2
4: differs in other angles | 17.5
5: differs in other angles | 19.0

**C=C[C@H](S/C=C/c1ccco1)c1ccccc1**

1: C1-C2-C3-S4 -113°; C2-C3-S4-C5 61°; C3-S4-C5-C6 148°; C5-C6-C7-C8 180°; C2-C3-C12-C13 -119° | 0.0
2: C1-C2-C3-S4 -115°; C2-C3-S4-C5 61°; C3-S4-C5-C6 -175°; C5-C6-C7-C8 -179°; C2-C3-C12-C13 -119° | 2.1
3: C1-C2-C3-S4 -112°; C2-C3-S4-C5 -174°; C3-S4-C5-C6 -150°; C5-C6-C7-C8 -180°; C2-C3-C12-C13 -117° | 2.2
4: C1-C2-C3-S4 -118°; C2-C3-S4-C5 -73°; C3-S4-C5-C6 143°; C5-C6-C7-C8 179°; C2-C3-C12-C13 -179° | 4.3

**C=C[C@H](S/C=C\c1ccco1)c1ccccc1**

1: C1-C2-C3-S4 -117°; C2-C3-S4-C5 60°; C3-S4-C5-C6 173°; C5-C6-C7-C8 0°; C2-C3-C12-C13 -120° | 0.0
2: C1-C2-C3-S4 126°; C2-C3-S4-C5 172°; C3-S4-C5-C6 -171°; C5-C6-C7-C8 -4°; C2-C3-C12-C13 -106° | 1.4
3: C1-C2-C3-S4 -110°; C2-C3-S4-C5 -173°; C3-S4-C5-C6 179°; C5-C6-C7-C8 2°; C2-C3-C12-C13 66° | 2.4
4: C1-C2-C3-S4 4°; C2-C3-S4-C5 67°; C3-S4-C5-C6 -175°; C5-C6-C7-C8 -3°; C2-C3-C12-C13 -137° | 2.4
5: C1-C2-C3-S4 -113°; C2-C3-S4-C5 -177°; C3-S4-C5-C6 -176°; C5-C6-C7-C8 177°; C2-C3-C12-C13 68° | 5.0